Calculated positions (Å) and forces (eV/Å, ±0.009), a distorted molecule. Atoms in the order of the SMILES, hydrogens last

**C=C[C@@H]1CC[C@H](OC)C1=O**

Energy above the relaxed shape: 1.70 eV

22
positions, forces
C 0.33 -0.72 3.00 -1.18 0.70 4.89
C 0.00 -1.27 1.90 -3.34 -4.04 -4.71
C 0.56 -1.14 0.52 0.43 5.12 0.47
C 1.54 0.09 0.40 -4.50 2.33 -0.98
C 1.50 0.48 -1.11 -3.56 0.74 1.52
C -0.03 0.27 -1.53 2.67 0.86 2.45
O -0.69 1.41 -1.08 -1.05 0.95 0.04
C -2.06 1.46 -1.49 -0.43 -2.43 2.20
C -0.46 -0.89 -0.67 5.92 2.52 2.16
O -1.37 -1.55 -0.84 -5.98 -4.06 -1.13
H 1.06 0.03 3.06 0.86 0.62 0.23
H -0.29 -0.98 3.95 1.34 0.55 -1.72
H -0.86 -2.03 1.78 1.18 1.14 1.01
H 1.18 -1.91 0.30 1.28 -2.96 -0.84
H 1.12 0.99 1.01 0.40 -1.45 -1.08
H 2.49 0.03 0.73 3.10 -0.99 1.10
H 1.75 1.51 -1.30 0.40 0.16 -0.22
H 2.02 -0.21 -1.65 1.89 -1.56 -1.57
H -0.19 0.14 -2.55 -0.20 -0.52 -1.89
H -2.15 1.35 -2.55 -0.07 0.39 -0.84
H -2.63 0.53 -1.04 0.84 1.68 -0.77
H -2.49 2.35 -1.05 -0.01 0.22 -0.33